Calculated positions (bohr) and forces (hartree/bohr, ±0.00018), distorted molecules. Atoms in the order of the SMILES, hydrogens last

N[C@H](O)C(=O)Cc1ccc([N+](=O)[O-])cc1:

Energy above the relaxed shape: 0.2299 hartree

Positions:
N1 -1.893 5.277 -0.926
C2 0.431 4.356 -1.746
O3 2.377 6.110 -2.368
C4 0.008 2.414 -3.918
O5 1.701 2.272 -5.716
C6 -1.499 -0.175 -3.142
C7 -0.738 -1.372 -0.982
C8 1.443 -3.132 -1.154
C9 2.026 -4.322 1.648
C10 0.649 -3.742 3.560
N11 1.446 -5.184 5.803
O12 -0.070 -4.392 7.623
O13 3.264 -6.397 5.740
C14 -1.314 -1.811 3.638
C15 -2.077 -1.081 1.191
H16 -2.361 6.483 -2.443
H17 -1.654 6.505 0.553
H18 1.301 3.250 0.215
H19 2.849 5.525 -4.313
H20 -3.367 0.727 -3.158
H21 -1.495 -1.226 -4.880
H22 2.150 -3.501 -2.633
H23 3.385 -5.656 1.370
H24 -2.169 -1.718 5.272
H25 -3.620 0.212 1.363

Forces:
N1 -0.0251 0.0514 -0.0246
C2 0.0582 -0.0412 0.0468
O3 -0.0049 -0.0283 -0.0797
C4 0.1072 -0.0610 -0.0183
O5 -0.0814 0.0220 0.0665
C6 -0.0405 0.1055 -0.1143
C7 0.0911 -0.0912 0.0249
C8 -0.1605 0.0770 0.3175
C9 0.0010 0.0423 -0.1970
C10 -0.0306 0.0278 0.0484
N11 -0.1183 0.1142 0.0337
O12 0.0567 -0.0531 -0.0152
O13 0.0480 -0.0512 0.0253
C14 0.0680 -0.0696 -0.1183
C15 -0.0056 0.0265 0.0900
H16 -0.0092 -0.0118 0.0232
H17 0.0004 -0.0090 -0.0047
H18 -0.0223 0.0155 -0.0600
H19 -0.0134 0.0218 0.0721
H20 -0.0075 -0.0137 0.0143
H21 0.0080 -0.0101 -0.0050
H22 0.1084 -0.0551 -0.2000
H23 0.0350 -0.0363 0.0149
H24 -0.0522 0.0202 0.0765
H25 -0.0105 0.0073 -0.0169

O=C(O)CC[C@H](CO)C1CC1:

Energy above the relaxed shape: 0.3939 hartree

Positions:
O1 1.903 -1.772 -4.760
C2 2.548 -3.539 -2.920
O3 4.864 -4.587 -3.383
C4 1.375 -3.846 -1.099
C5 -0.986 -2.536 -0.291
C6 -0.035 0.113 0.796
C7 0.801 0.014 3.461
O8 1.996 2.033 4.673
C9 -2.281 1.998 0.964
C10 -2.745 3.100 -1.714
C11 -2.043 4.901 0.364
H12 5.637 -3.737 -5.111
H13 0.393 -5.815 -1.204
H14 2.677 -4.354 0.588
H15 -2.160 -3.089 1.164
H16 -1.977 -2.306 -1.645
H17 1.440 0.900 -0.470
H18 2.640 -1.055 3.396
H19 -0.857 -0.947 4.950
H20 0.297 3.546 4.367
H21 -3.508 1.670 2.097
H22 -4.973 3.892 -2.254
H23 -1.709 2.777 -3.309
H24 0.188 5.798 0.288
H25 -3.367 6.022 0.990

Forces:
O1 0.0194 -0.0820 0.0842
C2 0.2363 0.1868 -0.4945
O3 0.0135 0.0197 -0.0401
C4 -0.2334 -0.1709 0.4221
C5 0.1560 0.0663 0.1527
C6 -0.0441 0.0431 -0.0069
C7 0.0431 -0.0821 0.0551
O8 -0.1101 0.1011 -0.0250
C9 0.1607 0.0634 -0.1933
C10 -0.1291 0.0567 0.0477
C11 0.1675 -0.0596 -0.0367
H12 -0.0441 -0.0290 0.0690
H13 0.0257 0.0103 -0.0064
H14 -0.0182 0.0110 -0.0214
H15 -0.0116 -0.0417 0.0340
H16 -0.1268 0.0395 -0.1803
H17 -0.0071 -0.0036 0.0090
H18 -0.0251 -0.0250 0.0073
H19 0.0449 0.0217 -0.0460
H20 0.0822 -0.0531 0.0188
H21 -0.1596 -0.0507 0.1307
H22 0.0623 -0.0388 0.0100
H23 0.0326 -0.0156 -0.0306
H24 -0.0695 -0.0251 0.0055
H25 -0.0653 0.0578 0.0352